One bond to hydrogen stretched or pressed, calculated positions (Å) and forces (eV/Å, ±0.009). Atoms in the order of the SMILES, hydrogens last

molecule	bond	relaxed length (Å)	length (Å)	force on H, away from its neighbour (eV/Å)	energy above the relaxed shape (eV)
Cc1ccc(C[C@H](F)C(F)(F)F)cc1	C1–H17	1.088	1.307	-3.980	0.533
CC(C)C[C@H]([SiH3])Br	C1–H10	1.093	0.962	6.242	0.357
C[C@H](CO)C(N)=O	O4–H14	0.966	1.256	-5.341	1.086
CC(=O)N[C@H](C=O)/C=C/Cc1ccccc1	C10–H25	1.094	1.203	-2.557	0.155

Cc1ccc(C[C@H](F)C(F)(F)F)cc1

24
positions, forces
C 1.947 -3.309 -1.406 3.324 0.582 0.140
C 1.193 -2.066 -1.025 0.226 0.058 -0.001
C 1.766 -0.804 -1.163 0.019 0.021 -0.018
C 1.054 0.344 -0.836 -0.020 0.011 -0.004
C -0.252 0.262 -0.360 -0.046 -0.034 0.005
C -1.010 1.503 0.025 0.032 -0.004 -0.007
C -0.935 1.768 1.515 -0.014 0.008 0.010
F -1.591 0.773 2.206 0.002 -0.001 -0.001
C -1.594 3.081 1.905 -0.013 -0.011 -0.001
F -1.559 3.269 3.222 0.006 0.000 0.005
F -2.868 3.133 1.519 -0.006 0.002 -0.003
F -0.948 4.102 1.329 0.015 0.008 -0.003
C -0.829 -1.000 -0.219 0.006 0.062 -0.002
C -0.115 -2.145 -0.546 0.034 -0.084 -0.010
H 1.694 -3.620 -2.420 0.201 0.035 -0.024
H 1.705 -4.133 -0.738 0.186 0.004 0.038
H 3.238 -3.110 -1.362 -3.927 -0.631 -0.146
H 2.780 -0.717 -1.534 -0.019 -0.016 0.020
H 1.518 1.315 -0.958 0.009 0.001 0.000
H -0.598 2.369 -0.495 -0.010 -0.011 0.006
H -2.061 1.418 -0.250 -0.015 -0.001 -0.005
H 0.097 1.800 1.867 0.016 0.004 -0.001
H -1.840 -1.086 0.157 0.005 -0.001 -0.005
H -0.579 -3.115 -0.425 -0.009 -0.003 0.006

CC(C)C[C@H]([SiH3])Br

20
positions, forces
C -0.982 -1.880 1.229 -2.260 4.098 3.585
C -0.978 -0.528 0.529 -0.059 0.121 0.115
C -1.816 -0.582 -0.741 -0.025 -0.009 -0.010
C 0.464 -0.106 0.247 -0.001 0.015 0.019
C 0.652 1.238 -0.440 -0.012 -0.004 -0.020
Si 2.450 1.706 -0.717 0.008 0.002 0.006
Br -0.126 2.693 0.633 0.006 -0.004 0.000
H -0.387 -1.857 2.143 -0.061 0.084 0.044
H -1.995 -2.181 1.494 -0.028 0.090 0.064
H -0.615 -2.560 0.656 2.390 -4.388 -3.741
H -1.417 0.211 1.203 0.015 0.011 -0.039
H -2.829 -0.913 -0.517 0.016 -0.004 -0.003
H -1.385 -1.286 -1.456 0.000 0.003 -0.016
H -1.891 0.392 -1.225 0.003 -0.001 0.006
H 0.926 -0.859 -0.402 0.015 -0.012 -0.014
H 1.027 -0.109 1.184 -0.002 0.000 -0.002
H 0.099 1.279 -1.378 -0.001 0.004 0.011
H 3.073 0.675 -1.575 0.004 -0.003 -0.004
H 2.538 3.019 -1.376 0.000 -0.003 -0.007
H 3.141 1.737 0.585 -0.006 -0.001 0.004

C[C@H](CO)C(N)=O

16
positions, forces
C -0.788 1.129 -0.737 0.024 0.008 0.024
C -0.070 -0.189 -0.441 0.005 0.022 0.022
C -1.033 -1.251 0.088 0.109 0.110 0.444
O -1.739 -0.828 1.232 3.278 1.318 3.484
C 1.035 0.052 0.570 -0.051 0.001 -0.472
N 2.238 0.408 0.058 -0.058 -0.028 0.206
O 0.857 -0.045 1.776 0.028 0.026 0.449
H -0.101 1.876 -1.131 0.004 0.011 -0.012
H -1.244 1.517 0.171 -0.014 -0.020 0.000
H -1.576 0.965 -1.470 -0.002 -0.010 -0.001
H 0.378 -0.571 -1.362 0.043 0.008 -0.018
H -1.778 -1.466 -0.678 -0.053 -0.001 -0.036
H -0.478 -2.174 0.289 0.038 -0.032 -0.050
H -0.855 -0.504 2.063 -3.312 -1.398 -4.003
H 2.383 0.505 -0.927 -0.028 -0.009 -0.013
H 2.978 0.650 0.693 -0.010 -0.009 -0.024

CC(=O)N[C@H](C=O)/C=C/Cc1ccccc1

31
positions, forces
C 2.765 2.416 3.232 -0.003 -0.013 0.002
C 2.261 2.032 1.863 -0.047 0.018 0.024
O 2.999 1.639 0.980 0.029 -0.011 -0.020
N 0.916 2.152 1.679 0.016 0.005 0.045
C 0.335 1.971 0.382 -0.007 0.000 -0.028
C -0.928 2.799 0.289 -0.031 0.025 0.028
O -1.364 3.456 1.203 0.024 -0.024 -0.029
C -0.021 0.546 0.029 -0.008 0.033 -0.036
C 0.114 -0.484 0.858 -0.059 -0.092 0.083
C -0.218 -1.914 0.527 -1.456 -0.736 1.555
C -0.788 -2.115 -0.847 -0.073 -0.031 0.046
C 0.049 -2.372 -1.933 0.004 -0.006 0.030
C -0.472 -2.522 -3.213 -0.035 0.017 0.004
C -1.843 -2.411 -3.425 0.040 -0.005 0.002
C -2.686 -2.153 -2.350 -0.010 0.003 -0.025
C -2.160 -2.005 -1.072 -0.016 0.012 0.009
H 3.440 1.639 3.581 0.001 0.003 0.004
H 3.335 3.339 3.145 0.002 0.003 -0.006
H 1.965 2.558 3.955 0.001 0.003 -0.006
H 0.352 2.638 2.358 0.012 -0.005 -0.021
H 1.033 2.339 -0.380 0.001 -0.007 0.003
H -1.454 2.745 -0.678 0.003 -0.006 0.005
H -0.401 0.395 -0.976 -0.004 -0.003 0.008
H 0.514 -0.306 1.850 0.005 -0.005 -0.008
H -0.990 -2.326 1.352 1.649 0.873 -1.748
H 0.690 -2.511 0.641 -0.066 -0.037 0.076
H 1.115 -2.455 -1.770 0.020 -0.002 -0.004
H 0.190 -2.724 -4.043 0.002 -0.002 -0.001
H -2.250 -2.531 -4.419 -0.006 0.000 -0.005
H -3.753 -2.070 -2.507 0.006 0.000 0.008
H -2.819 -1.802 -0.237 0.005 -0.011 0.004